# Computed electron affinities of radicals (gas phase, 298.15 K, ±0.019 eV)

radical: anion | electron affinity (eV)
- CS[N]C(=S)NO: CS[N-]C(=S)NO | 2.761
- CSNC(=S)[N]O: CSNC(=S)[N-]O | 2.837
- CSNC(=S)N[O]: CSNC(=S)N[O-] | 2.269
- CS[N]C(N)=S: CS[N-]C(N)=S | 2.371
- CSNC([NH])=S: CSNC([NH-])=S | 2.874
- C[Si](C)(C)[N]C(N)=S: C[Si](C)(C)[N-]C(N)=S | 2.844
- C[Si](C)(C)NC([NH])=S: C[Si](C)(C)NC([NH-])=S | 2.883
- N#C[CH]NC(=S)NO: N#C[CH-]NC(=S)NO | 2.305
- N#CC[N]C(=S)NO: N#CC[N-]C(=S)NO | 3.603
- N#CCNC(=S)[N]O: N#CCNC(=S)[N-]O | 3.057
- N#CCNC(=S)N[O]: N#CCNC(=S)N[O-] | 2.501
- N#C[N]C(N)=S: N#C[N-]C(N)=S | 3.691
- N#CNC([NH])=S: N#CNC([NH-])=S | 3.539
- [NH]C(=S)NBr: [NH-]C(=S)NBr | 3.279
- NC(=S)[N]Br: NC(=S)[N-]Br | 3.120
- [NH]C(=S)NC(=O)O: [NH-]C(=S)NC(=O)O | 3.814
- NC(=S)[N]C(=O)O: NC(=S)[N-]C(=O)O | 3.327
- NC(=S)NC([O])=O: NC(=S)NC(=O)[O-] | 4.084
- [NH]C(=S)NC(F)(F)F: [NH-]C(=S)NC(F)(F)F | 3.319
- NC(=S)[N]C(F)(F)F: NC(=S)[N-]C(F)(F)F | 3.442
- [NH]C(=S)NC1CC1: [NH-]C(=S)NC1CC1 | 2.768
- NC(=S)[N]C1CC1: NC(=S)[N-]C1CC1 | 2.704
- [NH]C(=S)NC1CCC1: [NH-]C(=S)NC1CCC1 | 2.805
- NC(=S)[N]C1CCC1: NC(=S)[N-]C1CCC1 | 2.839
- [NH]C(=S)NC1CO1: [NH-]C(=S)NC1CO1 | 3.002
- NC(=S)[N]C1CO1: NC(=S)[N-]C1CO1 | 3.084
- [NH]C(=S)NCC(=O)O: [NH-]C(=S)NCC(=O)O | 3.259
- NC(=S)[N]CC(=O)O: NC(=S)[N-]CC(=O)O | 3.644
- NC(=S)N[CH]C(=O)O: NC(=S)N[CH-]C(=O)O | 2.300